# Calculated heats of reaction (isolated molecules, 298.15 K, ±0.8 kcal/mol)

reaction: type, heat of reaction (kcal/mol), Gibbs energy of reaction (kcal/mol)
- COC1CCC(O)C(C)C1 -> COC1CCC=C(C)C1 + O: loss of water, 8.7, -2.9
- COC1CCC(O)C(C)C1 + ClCl -> COC1CCC(O)C(CCl)C1 + Cl: chlorination of a saturated carbon, -28.5, -27.8
- COC1CCC(O)C(C)C1 -> COC1CC=CC(C)C1 + O: loss of water, 10.7, -0.7
- COC1CCC(O)C(C)C1 -> COC1CCC(=O)C(C)C1 + [H][H]: loss of hydrogen from the alcohol, 14.4, 5.6
- COC1CCC(O)C(C)C1 + ClCl -> COC1CC(C)C(O)CC1Cl + Cl: chlorination of a saturated carbon, -29.9, -29.5
- COC1CCC(O)CC1NC(C)=O + ClCl -> COC1C(Cl)CC(O)CC1NC(C)=O + Cl: chlorination of a saturated carbon, -29.2, -28.7
- COC1CCC(O)CC1NC(C)=O + O -> CC(=O)O + COC1CCC(O)CC1N: hydrolysis of the C(=O)-N bond, 7.0, 5.6
- COC1CCC(O)CC1NC(C)=O + C -> CC + COC1CCC(O)CC1NC=O: exchange of groups with methane, 9.3, 9.0
- COC1CCC(O)CC1NC(C)=O + ClCl -> COC1CCC(O)C(Cl)C1NC(C)=O + Cl: chlorination of a saturated carbon, -28.7, -27.6
- COC1CCC(O)CC1NC(C)=O -> COC1CCC(=O)CC1NC(C)=O + [H][H]: loss of hydrogen from the alcohol, 16.3, 7.1
- COC1CCC(O)CC1NC(C)=O -> COC1CC=CCC1NC(C)=O + O: loss of water, 11.7, -0.1
- COC1CCC(O)CC1NC(C)=O -> COC1CCC=CC1NC(C)=O + O: loss of water, 12.3, 0.7
- COC1CCC(S(C)(=O)=O)C([N+](=O)[O-])C1 + ClCl -> COC1CCC(S(C)(=O)=O)C(Cl)([N+](=O)[O-])C1 + Cl: chlorination of a saturated carbon, -22.2, -20.9
- COC1CCC(S(C)(=O)=O)C([N+](=O)[O-])C1 + ClCl -> COC1CC(Cl)C(S(C)(=O)=O)C([N+](=O)[O-])C1 + Cl: chlorination of a saturated carbon, -25.9, -25.1
- COC1CCC(S(C)(=O)=O)C([N+](=O)[O-])C1 + 3 [H][H] -> COC1CCC(S(C)(=O)=O)C(N)C1 + 2 O: reduction of the nitro group with hydrogen, -104.3, -101.2
- COC1CCC(S)C(NC(C)=O)C1 + ClCl -> COC1CCC(S)C(Cl)(NC(C)=O)C1 + Cl: chlorination of a saturated carbon, -29.7, -28.6
- COC1CCC(S)C(NC(C)=O)C1 + C -> CC + COC1CCC(S)C(NC=O)C1: exchange of groups with methane, 10.6, 10.3
- COC1CCC(S)C(NC(C)=O)C1 + O -> CC(=O)O + COC1CCC(S)C(N)C1: hydrolysis of the C(=O)-N bond, 6.7, 5.1
- COC1CCC(S)C(NC(C)=O)C1 + ClCl -> CC(=O)NC1CC(OCCl)CCC1S + Cl: chlorination of a saturated carbon, -31.4, -30.4
- COC1CCC(S)C([N+](=O)[O-])C1 + 3 [H][H] -> COC1CCC(S)C(N)C1 + 2 O: reduction of the nitro group with hydrogen, -103.5, -100.3
- COC1CCC(S)C([N+](=O)[O-])C1 + ClCl -> COC1CCC(S)C(Cl)([N+](=O)[O-])C1 + Cl: chlorination of a saturated carbon, -24.6, -23.6
- COC1CCC(S)C([N+](=O)[O-])C1 + ClCl -> COC1CC(Cl)C(S)C([N+](=O)[O-])C1 + Cl: chlorination of a saturated carbon, -28.6, -27.1
- COC1CCC(SC)C(C2CC2)C1 + OO -> COC1CCC(S(C)=O)C(C2CC2)C1 + O: oxidation of the sulfur atom with hydrogen peroxide, -52.7, -51.1
- COC1CCC(SC)C(C2CC2)C1 + [H][H] -> CCCC1CC(OC)CCC1SC: opening of the three-membered ring with hydrogen, -32.8, -24.9
- COC1CCC(SC)C(C2CC2)C1 + ClCl -> COC1CC(Cl)C(SC)C(C2CC2)C1 + Cl: chlorination of a saturated carbon, -31.2, -30.7
- COC1CCC(SC)C(C2CC2)C1 + ClCl -> COC1CCC(SC)C(C2CC2)C1Cl + Cl: chlorination of a saturated carbon, -29.2, -28.7
- COC1CCC(SC)C(C2CC2)C1 + [H][H] -> COC1CCC(SC)C(C(C)C)C1: opening of the three-membered ring with hydrogen, -35.9, -27.9